Heats of reaction (computed, isolated molecules, 298.15 K, ±0.8 kcal/mol)

reaction	type	ΔH (kcal/mol)
CSC1(F)OC(C=O)CCC1O + C#N -> CSC1(F)OC(C(O)C#N)CCC1O	addition of hydrogen cyanide to the carbonyl group	-15.9
CSC1(F)OC(C=O)CCC1O + CO -> COC(O)C1CCC(O)C(F)(SC)O1	addition of methanol to the carbonyl group	-13.5